Bond strengths (computed, gas phase, 298.15 K, some bonds left out, machine-learned potential, ±2 kJ/mol):

CC(=O)CC(CC=O)c1ccc(C(F)(F)F)cc1

bond: radicals formed, bond dissociation enthalpy (kJ/mol)
C-C: CC(=O)C[CH]c1ccc(C(F)(F)F)cc1 + [CH2]C=O, 295
C-C: [CH2]C(C)=O + O=CC[CH]c1ccc(C(F)(F)F)cc1, 300
C-C: [CH2]C(CC(C)=O)c1ccc(C(F)(F)F)cc1 + formyl radical ([CH]=O), 349
C-C: acetyl radical (C[C]=O) + [CH2]C(CC=O)c1ccc(C(F)(F)F)cc1, 351
C-C: methyl radical ([CH3]) + O=[C]CC(CC=O)c1ccc(C(F)(F)F)cc1, 357
C-H: CC(=O)C[C](CC=O)c1ccc(C(F)(F)F)cc1 + hydrogen atom ([H]), 368
C-H: CC(=O)CC(C[C]=O)c1ccc(C(F)(F)F)cc1 + hydrogen atom ([H]), 374
C-H: CC(=O)CC([CH]C=O)c1ccc(C(F)(F)F)cc1 + hydrogen atom ([H]), 380
C-H: CC(=O)[CH]C(CC=O)c1ccc(C(F)(F)F)cc1 + hydrogen atom ([H]), 386
C-H: [CH2]C(=O)CC(CC=O)c1ccc(C(F)(F)F)cc1 + hydrogen atom ([H]), 403
C-C: CC(=O)C[CH]CC=O + FC(F)(F)c1cc[c]cc1, 425
C-C: CC(=O)CC(CC=O)c1cc[c]cc1 + F[C](F)F, 464
C-H: CC(=O)CC(CC=O)c1[c]cc(C(F)(F)F)cc1 + hydrogen atom ([H]), 469
C-H: CC(=O)CC(CC=O)c1c[c]c(C(F)(F)F)cc1 + hydrogen atom ([H]), 477
C-F: CC(=O)CC(CC=O)c1ccc([C](F)F)cc1 + fluorine atom ([F]), 501

CC(=O)CC(N)CC=O

C-C: CC(=O)C[CH]N + [CH2]C=O, 318
C-C: [CH2]C(C)=O + N[CH]CC=O, 323
C-C: [CH2]C(N)CC(C)=O + formyl radical ([CH]=O), 351
C-C: acetyl radical (C[C]=O) + [CH2]C(N)CC=O, 352
C-C: methyl radical ([CH3]) + NC(C[C]=O)CC=O, 357
C-N: CC(=O)C[CH]CC=O + amino radical ([NH2]), 363
C-H: CC(=O)CC(N)C[C]=O + hydrogen atom ([H]), 374
C-H: CC(=O)C[C](N)CC=O + hydrogen atom ([H]), 380
C-H: CC(=O)CC(N)[CH]C=O + hydrogen atom ([H]), 381
C-H: CC(=O)[CH]C(N)CC=O + hydrogen atom ([H]), 388
C-H: [CH2]C(=O)CC(N)CC=O + hydrogen atom ([H]), 405
N-H: CC(=O)CC([NH])CC=O + hydrogen atom ([H]), 422

CC(=O)NC(C)CC=O

C-C: C[CH]NC(C)=O + [CH2]C=O, 325
C-C: CC(=O)N[CH]CC=O + methyl radical ([CH3]), 350
C-C: [CH2]C(C)NC(C)=O + formyl radical ([CH]=O), 356
C-C: methyl radical ([CH3]) + CC(CC=O)N[C]=O, 371
C-H: CC(=O)NC(C)C[C]=O + hydrogen atom ([H]), 373
C-H: CC(=O)NC(C)[CH]C=O + hydrogen atom ([H]), 384
C-H: C[C](CC=O)NC(C)=O + hydrogen atom ([H]), 398
C-N: CC([NH])=O + C[CH]CC=O, 404
C-N: acetyl radical (C[C]=O) + CC([NH])CC=O, 408
C-H: [CH2]C(=O)NC(C)CC=O + hydrogen atom ([H]), 418
C-H: [CH2]C(CC=O)NC(C)=O + hydrogen atom ([H]), 428
N-H: CC(=O)[N]C(C)CC=O + hydrogen atom ([H]), 456

CC(=O)NC(CC=O)COC(C)=O

C-C: CC(=O)N[CH]COC(C)=O + [CH2]C=O, 314
C-C: CC(=O)N[CH]CC=O + [CH2]OC(C)=O, 353
C-C: methyl radical ([CH3]) + CC(=O)OCC(CC=O)N[C]=O, 373
C-H: CC(=O)NC(C[C]=O)COC(C)=O + hydrogen atom ([H]), 375
C-O: [CH2]C(CC=O)NC(C)=O + CC([O])=O, 379
C-H: CC(=O)N[C](CC=O)COC(C)=O + hydrogen atom ([H]), 386
C-H: CC(=O)NC([CH]C=O)COC(C)=O + hydrogen atom ([H]), 388
C-C: CC(=O)NC(CC=O)CO[C]=O + methyl radical ([CH3]), 399
C-N: CC([NH])=O + CC(=O)OC[CH]CC=O, 410
C-H: [CH2]C(=O)NC(CC=O)COC(C)=O + hydrogen atom ([H]), 411
C-H: [CH2]C(=O)OCC(CC=O)NC(C)=O + hydrogen atom ([H]), 412
C-N: acetyl radical (C[C]=O) + CC(=O)OCC([NH])CC=O, 414
C-H: CC(=O)NC([CH]OC(C)=O)CC=O + hydrogen atom ([H]), 420
C-O: CC(=O)NC(C[O])CC=O + acetyl radical (C[C]=O), 420
N-H: CC(=O)[N]C(CC=O)COC(C)=O + hydrogen atom ([H]), 460

CC(=O)NCC(C#N)CC=O

C-C: CC(=O)NC[CH]C#N + [CH2]C=O, 327
C-C: [CH2]NC(C)=O + N#C[CH]CC=O, 328
C-C: [CH2]C(C#N)CNC(C)=O + formyl radical ([CH]=O), 357
C-C: methyl radical ([CH3]) + N#CC(CC=O)CN[C]=O, 376
C-H: CC(=O)NCC(C#N)C[C]=O + hydrogen atom ([H]), 382
C-H: CC(=O)NC[C](C#N)CC=O + hydrogen atom ([H]), 386
C-H: CC(=O)NCC(C#N)[CH]C=O + hydrogen atom ([H]), 390
C-H: CC(=O)N[CH]C(C#N)CC=O + hydrogen atom ([H]), 406
C-N: acetyl radical (C[C]=O) + N#CC(C[NH])CC=O, 411
C-H: [CH2]C(=O)NCC(C#N)CC=O + hydrogen atom ([H]), 412
C-N: CC([NH])=O + [CH2]C(C#N)CC=O, 416
N-H: CC(=O)[N]CC(C#N)CC=O + hydrogen atom ([H]), 459
C-C: CC(=O)NC[CH]CC=O + [C]#N, 502

CC(=O)NCC(C)CC=O

C-C: C[CH]CNC(C)=O + [CH2]C=O, 349
C-C: [CH2]NC(C)=O + C[CH]CC=O, 350
C-C: [CH2]C(C)CNC(C)=O + formyl radical ([CH]=O), 356
C-C: methyl radical ([CH3]) + CC(CC=O)CN[C]=O, 371
C-C: CC(=O)NC[CH]CC=O + methyl radical ([CH3]), 372
C-H: CC(=O)NCC(C)C[C]=O + hydrogen atom ([H]), 375
C-H: CC(=O)NCC(C)[CH]C=O + hydrogen atom ([H]), 377
C-H: CC(=O)N[CH]C(C)CC=O + hydrogen atom ([H]), 386
C-H: C[C](CC=O)CNC(C)=O + hydrogen atom ([H]), 407
C-N: CC([NH])=O + [CH2]C(C)CC=O, 408
C-N: acetyl radical (C[C]=O) + CC(C[NH])CC=O, 408
C-H: [CH2]C(=O)NCC(C)CC=O + hydrogen atom ([H]), 412
C-H: [CH2]C(CC=O)CNC(C)=O + hydrogen atom ([H]), 426
N-H: CC(=O)[N]CC(C)CC=O + hydrogen atom ([H]), 449

CC(=O)NCC(CC=O)C(C)C

C-C: CC(=O)NC[CH]C(C)C + [CH2]C=O, 342
C-C: [CH2]NC(C)=O + CC(C)[CH]CC=O, 346
C-C: [CH2]C(CNC(C)=O)C(C)C + formyl radical ([CH]=O), 353
C-C: CC(=O)NC[CH]CC=O + isopropyl radical (C[CH]C), 357
C-C: C[CH]C(CC=O)CNC(C)=O + methyl radical ([CH3]), 364
C-C: methyl radical ([CH3]) + CC(C)C(CC=O)CN[C]=O, 370
C-H: CC(=O)NCC(C[C]=O)C(C)C + hydrogen atom ([H]), 374
C-H: CC(=O)NCC([CH]C=O)C(C)C + hydrogen atom ([H]), 379
C-H: CC(=O)N[CH]C(CC=O)C(C)C + hydrogen atom ([H]), 384
C-H: C[C](C)C(CC=O)CNC(C)=O + hydrogen atom ([H]), 403
C-N: CC([NH])=O + [CH2]C(CC=O)C(C)C, 407
C-H: CC(=O)NC[C](CC=O)C(C)C + hydrogen atom ([H]), 408
C-N: acetyl radical (C[C]=O) + CC(C)C(C[NH])CC=O, 408
C-H: [CH2]C(=O)NCC(CC=O)C(C)C + hydrogen atom ([H]), 412
C-H: [CH2]C(C)C(CC=O)CNC(C)=O + hydrogen atom ([H]), 422
N-H: CC(=O)[N]CC(CC=O)C(C)C + hydrogen atom ([H]), 449

CC(=O)NCCCC=O

C-C: [CH2]NC(C)=O + [CH2]CC=O, 355
C-C: [CH2]CNC(C)=O + [CH2]C=O, 356
C-C: [CH2]CCNC(C)=O + formyl radical ([CH]=O), 357
C-C: methyl radical ([CH3]) + O=[C]NCCCC=O, 372
C-H: CC(=O)NCC[CH]C=O + hydrogen atom ([H]), 377
C-H: CC(=O)NCCC[C]=O + hydrogen atom ([H]), 377
C-H: CC(=O)N[CH]CCC=O + hydrogen atom ([H]), 385
C-N: acetyl radical (C[C]=O) + [NH]CCCC=O, 405
C-N: CC([NH])=O + [CH2]CCC=O, 408
C-H: [CH2]C(=O)NCCCC=O + hydrogen atom ([H]), 413
C-H: CC(=O)NC[CH]CC=O + hydrogen atom ([H]), 417
N-H: CC(=O)[N]CCCC=O + hydrogen atom ([H]), 451